## Bond strengths of CC=CC(=O)CC#N (computed, isolated molecules, 298.15 K, machine-learned potential, ±1.9 kJ/mol)

bond	radicals formed	bond dissociation enthalpy (kJ/mol)
C-C	CC=C[C]=O + [CH2]C#N	310
C-H	[CH2]C=CC(=O)CC#N + hydrogen atom ([H])	353
C-H	CC=CC(=O)[CH]C#N + hydrogen atom ([H])	372
C-C	[CH]=CC + N#CC[C]=O	416
C-C	methyl radical ([CH3]) + [CH]=CC(=O)CC#N	431
C-H	C[C]=CC(=O)CC#N + hydrogen atom ([H])	448
C-H	CC=[C]C(=O)CC#N + hydrogen atom ([H])	457
C-C	[CH2]C(=O)C=CC + [C]#N	470